A molecule relaxed and distorted, computed positions (Å). Atoms in the order of the SMILES, hydrogens last

## C=CC/N=C(\CP(C)C)OC

Relaxed:
{"atoms": ["C", "C", "C", "N", "C", "C", "P", "C", "C", "O", "C", "H", "H", "H", "H", "H", "H", "H", "H", "H", "H", "H", "H", "H", "H", "H", "H"],
 "positions": [[0.367, 3.226, -1.207], [1.085, 2.949, -0.121], [1.628, 1.599, 0.247], [1.42, 0.592, -0.775], [0.346, -0.079, -0.745], [-0.787, -0.004, 0.236], [-0.444, -1.008, 1.761], [-2.112, -0.883, 2.519], [-0.569, -2.694, 1.048], [0.105, -1.033, -1.673], [1.142, -1.224, -2.634], [0.131, 2.461, -1.934], [0.013, 4.229, -1.397], [1.317, 3.742, 0.582], [2.704, 1.694, 0.401], [1.213, 1.301, 1.217], [-1.697, -0.363, -0.245], [-0.937, 1.029, 0.545], [-2.899, -1.165, 1.817], [-2.161, -1.541, 3.387], [-2.285, 0.136, 2.861], [-1.476, -2.818, 0.453], [0.295, -2.892, 0.416], [-0.571, -3.419, 1.861], [0.797, -2.029, -3.273], [1.304, -0.315, -3.209], [2.074, -1.491, -2.141]]}

1.055 eV higher:
{"atoms": ["C", "C", "C", "N", "C", "C", "P", "C", "C", "O", "C", "H", "H", "H", "H", "H", "H", "H", "H", "H", "H", "H", "H", "H", "H", "H", "H"],
 "positions": [[0.382, 3.263, -1.223], [1.098, 2.951, -0.178], [1.64, 1.497, 0.258], [1.397, 0.575, -0.803], [0.374, -0.111, -0.702], [-0.789, 0.05, 0.222], [-0.5, -1.076, 1.741], [-2.116, -0.853, 2.512], [-0.546, -2.752, 1.018], [0.123, -1.071, -1.705], [1.199, -1.225, -2.692], [0.156, 2.444, -1.963], [-0.029, 4.197, -1.478], [1.341, 3.771, 0.536], [2.652, 1.725, 0.416], [1.278, 1.339, 1.236], [-1.644, -0.344, -0.266], [-0.957, 1.064, 0.669], [-2.91, -1.236, 1.822], [-2.192, -1.523, 3.362], [-2.229, 0.16, 2.857], [-1.482, -2.881, 0.456], [0.286, -2.905, 0.396], [-0.588, -3.45, 1.918], [0.815, -2.026, -3.303], [1.313, -0.321, -3.222], [2.062, -1.492, -2.124]]}